Oxidation of the C(=O)-H group with hydrogen peroxide with OO by substituent (calculated, gas phase, 298.15 K, ±0.6 kcal/mol)

| substituent | molecule | product | reaction enthalpy (kcal/mol) |
| --- | --- | --- | --- |
| H | CC(CF)CC=O | CC(CF)CC(=O)O + O | -88.8 |
| phenoxy | O=CCC(CF)COc1ccccc1 | O=C(O)CC(CF)COc1ccccc1 + O | -88.7 |
| trifluoromethyl | O=CCC(CF)CC(F)(F)F | O=C(O)CC(CF)CC(F)(F)F + O | -88.5 |
| chloromethyl | O=CCC(CF)CCCl | O=C(O)CC(CF)CCCl + O | -88.4 |
| 2-hydroxyethyl | O=CCC(CF)CCCO | O=C(O)CC(CF)CCCO + O | -86.3 |